Relaxed molecules: computed positions (Å); atoms in the order of the SMILES, hydrogens last

Positions:
C1 0.633 1.497 -0.534
C2 0.338 0.210 -0.735
C3 -1.031 -0.156 -1.247
O4 -1.585 -1.289 -0.569
C5 -1.814 -1.172 0.765
C6 -2.081 -0.089 1.502
O7 -2.248 1.174 1.016
C8 -1.828 2.170 1.930
C9 1.307 -0.928 -0.530
C10 2.647 -0.487 0.043
C11 1.515 -1.708 -1.830
H12 1.615 1.824 -0.229
H13 -0.120 2.260 -0.686
H14 -0.971 -0.482 -2.284
H15 -1.700 0.697 -1.180
H16 -1.812 -2.131 1.262
H17 -2.229 -0.219 2.567
H18 -2.100 3.130 1.501
H19 -2.332 2.049 2.892
H20 -0.748 2.128 2.078
H21 0.840 -1.610 0.187
H22 3.178 0.160 -0.656
H23 2.525 0.051 0.981
H24 3.274 -1.359 0.231
H25 1.928 -1.056 -2.602
H26 0.583 -2.133 -2.198
H27 2.215 -2.527 -1.671

Bonds of each atom but hydrogen, with their lengths:
C1: C2 1.336, H12 1.079, H13 1.083
C2: C1 1.336, C3 1.507, C9 1.509
C3: C2 1.507, O4 1.432, H14 1.089, H15 1.086
O4: C3 1.432, C5 1.359
C5: O4 1.359, C6 1.337, H16 1.080
C6: C5 1.337, O7 1.364, H17 1.083
O7: C6 1.364, C8 1.416
C8: O7 1.416, H18 1.086, H19 1.093, H20 1.091
C9: C2 1.509, C10 1.523, C11 1.530, H21 1.094
C10: C9 1.523, H22 1.090, H23 1.088, H24 1.090
C11: C9 1.530, H25 1.092, H26 1.088, H27 1.089

Double bonds: C1=C2, C5=C6

SMILES: C=C(CO/C=C\OC)C(C)C

---

Positions:
F1 -1.257 1.688 -2.016
C2 -1.142 0.489 -1.482
F3 -0.702 -0.354 -2.424
F4 -2.356 0.063 -1.124
O5 -0.302 0.573 -0.441
C6 -0.051 -0.662 0.234
C7 0.887 -0.380 1.385
S8 2.461 0.315 0.891
Br9 -0.042 0.686 2.738
H10 -0.988 -1.076 0.603
H11 0.432 -1.360 -0.452
H12 1.116 -1.319 1.881
H13 1.941 1.339 0.204

Bonds of each atom but hydrogen, with their lengths:
F1: C2 1.318
C2: F1 1.318, F3 1.339, F4 1.335, O5 1.340
F3: C2 1.339
F4: C2 1.335
O5: C2 1.340, C6 1.430
C6: O5 1.430, C7 1.511, H10 1.089, H11 1.091
C7: C6 1.511, S8 1.790, Br9 1.957, H12 1.086
S8: C7 1.790, H13 1.338
Br9: C7 1.957

SMILES: FC(F)(F)OC[C@@H](S)Br

---

Positions:
C1 -1.672 -1.495 1.424
O2 -0.786 -0.836 0.547
C3 -0.597 0.513 0.912
C4 0.472 1.097 0.011
C5 0.226 0.898 -1.482
C6 1.078 -0.326 -1.811
O7 2.132 -0.349 -0.832
C8 1.787 0.369 0.256
O9 2.450 0.400 1.252
H10 -2.656 -1.016 1.423
H11 -1.770 -2.519 1.077
H12 -1.281 -1.495 2.445
H13 -1.534 1.071 0.800
H14 -0.272 0.584 1.955
H15 0.612 2.141 0.283
H16 0.577 1.763 -2.042
H17 -0.822 0.730 -1.719
H18 1.549 -0.281 -2.787
H19 0.511 -1.249 -1.712

Bonds of each atom but hydrogen, with their lengths:
C1: O2 1.410, H10 1.094, H11 1.086, H12 1.093
O2: C1 1.410, C3 1.410
C3: O2 1.410, C4 1.515, H13 1.096, H14 1.095
C4: C3 1.515, C5 1.526, C8 1.523, H15 1.088
C5: C4 1.526, C6 1.527, H16 1.089, H17 1.088
C6: C5 1.527, O7 1.439, H18 1.085, H19 1.088
O7: C6 1.439, C8 1.348
C8: C4 1.523, O7 1.348, O9 1.197
O9: C8 1.197

Double bond: C8=O9

SMILES: COC[C@@H]1CCOC1=O

---

Positions:
C1 -1.878 2.299 -0.315
C2 -1.061 1.315 -0.706
C3 -0.381 0.450 0.237
N4 0.393 -0.469 -0.205
O5 0.946 -1.190 0.847
C6 1.795 -2.192 0.310
H7 -2.376 2.933 -1.033
H8 -2.064 2.489 0.734
H9 -0.873 1.126 -1.754
H10 -0.530 0.582 1.306
H11 2.204 -2.718 1.166
H12 2.598 -1.744 -0.273
H13 1.228 -2.880 -0.315

Bonds of each atom but hydrogen, with their lengths:
C1: C2 1.337, H7 1.080, H8 1.082
C2: C1 1.337, C3 1.449, H9 1.081
C3: C2 1.449, N4 1.280, H10 1.087
N4: C3 1.280, O5 1.390
O5: N4 1.390, C6 1.419
C6: O5 1.419, H11 1.085, H12 1.089, H13 1.089

Double bonds: C1=C2, C3=N4

SMILES: C=C/C=N/OC

---

Positions:
C1 -1.318 2.411 0.605
Si2 -0.005 1.293 -0.101
C3 1.677 1.751 0.583
C4 0.007 1.392 -1.964
C5 -0.406 -0.484 0.410
O6 -1.752 -0.714 -0.023
C7 0.557 -1.520 -0.165
C8 0.416 -2.893 0.460
O9 -0.920 -3.353 0.243
H10 -1.142 3.453 0.333
H11 -2.297 2.118 0.230
H12 -1.344 2.350 1.694
H13 1.708 1.639 1.669
H14 1.915 2.791 0.353
H15 2.469 1.132 0.160
H16 0.185 2.414 -2.302
H17 -0.954 1.064 -2.362
H18 0.785 0.760 -2.394
H19 -0.357 -0.551 1.509
H20 -1.919 -1.657 0.073
H21 0.398 -1.594 -1.244
H22 1.589 -1.194 -0.007
H23 0.618 -2.828 1.533
H24 1.129 -3.591 0.014
H25 -1.039 -4.189 0.694

Bonds of each atom but hydrogen, with their lengths:
C1: Si2 1.863, H10 1.091, H11 1.089, H12 1.091
Si2: C1 1.863, C3 1.873, C4 1.866, C5 1.892
C3: Si2 1.873, H13 1.092, H14 1.091, H15 1.091
C4: Si2 1.866, H16 1.091, H17 1.091, H18 1.091
C5: Si2 1.892, O6 1.433, C7 1.527, H19 1.102
O6: C5 1.433, H20 0.962
C7: C5 1.527, C8 1.515, H21 1.093, H22 1.094
C8: C7 1.515, O9 1.430, H23 1.094, H24 1.093
O9: C8 1.430, H25 0.957

SMILES: C[Si](C)(C)[C@@H](O)CCO

---

Positions:
C1 0.572 -1.147 -3.057
C2 0.136 -1.006 -1.943
C3 -0.402 -0.804 -0.606
C4 -1.929 -0.739 -0.562
O5 -2.235 0.004 0.623
C6 -1.191 0.791 0.979
O7 -1.264 1.572 1.879
C8 -0.017 0.532 0.043
C9 1.340 0.476 0.684
C10 1.666 1.019 2.002
O11 1.443 -0.389 1.812
H12 0.959 -1.282 -4.037
H13 -0.062 -1.603 0.055
H14 -2.400 -1.712 -0.479
H15 -2.326 -0.209 -1.427
H16 -0.031 1.326 -0.709
H17 2.149 0.362 -0.031
H18 2.694 1.283 2.207
H19 0.899 1.525 2.568

Bonds of each atom but hydrogen, with their lengths:
C1: C2 1.205, H12 1.062
C2: C1 1.205, C3 1.455
C3: C2 1.455, C4 1.529, C8 1.534, H13 1.091
C4: C3 1.529, O5 1.432, H14 1.084, H15 1.089
O5: C4 1.432, C6 1.355
C6: O5 1.355, O7 1.194, C8 1.524
O7: C6 1.194
C8: C3 1.534, C6 1.524, C9 1.502, H16 1.094
C9: C8 1.502, C10 1.462, O11 1.425, H17 1.086
C10: C9 1.462, O11 1.438, H18 1.081, H19 1.079
O11: C9 1.425, C10 1.438

Double bond: C6=O7
Triple bond: C1#C2

SMILES: C#C[C@@H]1COC(=O)[C@H]1[C@H]1CO1

---

Positions:
N1 -1.170 -0.147 -0.419
C2 -0.029 0.211 -0.827
C3 1.336 -0.163 -0.304
C4 1.308 -1.208 0.761
C5 1.212 -1.025 2.113
C6 1.163 -2.248 2.837
C7 1.217 -3.339 2.017
S8 1.329 -2.882 0.372
O9 0.108 1.068 -1.865
C10 -1.100 1.617 -2.339
C11 -1.654 2.632 -1.365
O12 -1.082 3.074 -0.410
O13 -2.888 3.013 -1.744
H14 -1.074 -0.789 0.361
H15 1.949 -0.471 -1.152
H16 1.788 0.750 0.088
H17 1.182 -0.047 2.569
H18 1.094 -2.315 3.912
H19 1.204 -4.380 2.291
H20 -0.864 2.125 -3.272
H21 -1.850 0.850 -2.517
H22 -3.179 3.676 -1.105

Bonds of each atom but hydrogen, with their lengths:
N1: C2 1.264, H14 1.015
C2: N1 1.264, C3 1.509, O9 1.353
C3: C2 1.509, C4 1.492, H15 1.091, H16 1.092
C4: C3 1.492, C5 1.368, S8 1.719
C5: C4 1.368, C6 1.422, H17 1.079
C6: C5 1.422, C7 1.366, H18 1.079
C7: C6 1.366, S8 1.711, H19 1.077
S8: C4 1.719, C7 1.711
O9: C2 1.353, C10 1.409
C10: O9 1.409, C11 1.512, H20 1.088, H21 1.087
C11: C10 1.512, O12 1.198, O13 1.346
O12: C11 1.198
O13: C11 1.346, H22 0.966

Double bonds: N1=C2, C11=O12
Aromatic bonds: C4:C5, C4:S8, C5:C6, C6:C7, C7:S8

SMILES: N=C(Cc1cccs1)OCC(=O)O

---

Positions:
C1 2.399 -2.229 0.625
C2 1.315 -1.466 0.433
C3 1.213 -0.105 0.932
C4 0.158 0.713 0.788
C5 -1.134 0.398 0.100
O6 -2.241 0.978 0.815
B7 -1.198 1.010 -1.366
O8 -0.339 0.542 -2.306
O9 -2.101 1.977 -1.664
H10 3.256 -1.853 1.168
H11 2.453 -3.237 0.243
H12 0.483 -1.868 -0.130
H13 2.085 0.273 1.455
H14 0.221 1.719 1.188
H15 -1.269 -0.685 0.032
H16 -2.200 0.688 1.728
H17 -0.459 0.978 -3.153
H18 -2.640 2.164 -0.888

Bonds of each atom but hydrogen, with their lengths:
C1: C2 1.339, H10 1.082, H11 1.079
C2: C1 1.339, C3 1.453, H12 1.082
C3: C2 1.453, C4 1.343, H13 1.085
C4: C3 1.343, C5 1.497, H14 1.084
C5: C4 1.497, O6 1.440, B7 1.590, H15 1.093
O6: C5 1.440, H16 0.959
B7: C5 1.590, O8 1.357, O9 1.356
O8: B7 1.357, H17 0.960
O9: B7 1.356, H18 0.963

Double bonds: C1=C2, C3=C4

SMILES: C=C/C=C\[C@@H](O)B(O)O